Acidities (computed, gas phase, 298.15 K, from a machine-learned potential, ±0.5 kcal/mol)

COc1cnsc1NN:

ion formed	atom	deprotonation enthalpy (kcal/mol)
COc1cnsc1[N-]N	N	351.5
COc1cnsc1N[NH-]	N	371.5

COC(=O)CSCCO:

ion formed	atom	deprotonation enthalpy (kcal/mol)
COC(=O)[CH-]SCCO	C	349.2
COC(=O)CSCC[O-]	O	366.3

C=C(C)NC(N)=O:

ion formed	atom	deprotonation enthalpy (kcal/mol)
C=C(C)[N-]C(N)=O	N	353.1
C=C(C)NC([NH-])=O	N	355.6

NCc1cc(O)[nH]n1:

ion formed	atom	deprotonation enthalpy (kcal/mol)
NCc1cc([O-])[nH]n1	O	337.4
NCc1cc(O)[n-]n1	N	345.9
[NH-]Cc1cc(O)[nH]n1	N	394.3